One bond to hydrogen stretched or pressed, computed positions (Å) and forces (eV/Å, ±0.009). Atoms in the order of the SMILES, hydrogens last

molecule	bond	relaxed length (Å)	length (Å)	force on H, away from its neighbour (eV/Å)	energy above the relaxed shape (eV)
Cl/N=C\C=C\c1ccncc1	C11–H18	1.080	1.403	-4.794	1.043

Cl/N=C\C=C\c1ccncc1:

18
positions, forces
Cl 3.198 -0.967 -3.229 0.004 0.000 0.002
N 1.588 -1.178 -3.837 -0.012 0.006 0.009
C 0.655 -0.925 -2.992 0.010 -0.004 0.001
C 0.732 -0.492 -1.612 0.007 -0.021 -0.051
C -0.391 -0.289 -0.903 -0.022 0.006 0.000
C -0.461 0.146 0.491 0.331 -0.065 -0.249
C -1.707 0.315 1.095 0.031 0.038 0.116
C -1.773 0.729 2.420 -0.057 -0.014 0.004
N -0.700 0.981 3.170 -0.033 -0.023 -0.095
C 0.493 0.820 2.587 0.390 -0.001 -0.021
C 0.666 0.411 1.273 3.781 -0.409 -1.462
H -0.336 -1.071 -3.416 -0.010 -0.002 -0.007
H 1.712 -0.343 -1.184 -0.024 -0.004 -0.017
H -1.347 -0.456 -1.390 -0.001 -0.001 0.003
H -2.616 0.126 0.541 0.012 -0.008 -0.024
H -2.733 0.861 2.901 0.018 0.003 -0.007
H 1.355 1.029 3.206 -0.005 -0.001 0.003
H 1.964 0.270 0.759 -4.418 0.498 1.794